# Conformers (calculated, gas phase, atoms numbered as in the SMILES, hydrogens last, machine-learned potential, ±0.004 eV)

## O=C(C[C@H]1C[C@@H]2OCCCC[C@H]12)c1cccc(O)n1

conformer: shape | relative energy (eV)
1: O1-C2-C3-C4 3°; C2-C3-C4-C5 74°; O1-C2-C13-C14 -1°; C16-C17-O18-H38 -180° | 0.000
2: O1-C2-C3-C4 99°; C2-C3-C4-C5 -164°; O1-C2-C13-C14 -4°; C16-C17-O18-H38 -180° | 0.012
3: O1-C2-C3-C4 -1°; C2-C3-C4-C5 -53°; O1-C2-C13-C14 0°; C16-C17-O18-H38 -180° | 0.047
4: O1-C2-C3-C4 -3°; C2-C3-C4-C5 179°; O1-C2-C13-C14 1°; C16-C17-O18-H38 -180° | 0.099
5: O1-C2-C3-C4 -7°; C2-C3-C4-C5 180°; O1-C2-C13-C14 -1°; C16-C17-O18-H38 -180° | 0.099

## O=C(C[C@@H]1CC[C@@H](C#Cc2cnc(CO)o2)CC1)[C@H]1CCNC1

1: O1-C2-C3-C4 32°; C2-C3-C4-C5 -171°; N12-C13-C14-O15 -123°; C13-C14-O15-H35 -61°; O1-C2-C19-C20 125°; C3 on C4 equatorial; C8 on C7 equatorial | 0.000
2: O1-C2-C3-C4 8°; C2-C3-C4-C5 61°; N12-C13-C14-O15 -2°; C13-C14-O15-H35 1°; O1-C2-C19-C20 -81°; C3 on C4 equatorial; C8 on C7 equatorial; hydrogen bond O15-H···N12 2.15 Å | 0.003
3: O1-C2-C3-C4 26°; C2-C3-C4-C5 56°; N12-C13-C14-O15 0°; C13-C14-O15-H35 0°; O1-C2-C19-C20 144°; C3 on C4 equatorial; C8 on C7 equatorial; hydrogen bond O15-H···N12 2.15 Å | 0.045
4: O1-C2-C3-C4 -6°; C2-C3-C4-C5 65°; N12-C13-C14-O15 -114°; C13-C14-O15-H35 -172°; O1-C2-C19-C20 -32°; C3 on C4 equatorial; C8 on C7 equatorial | 0.058
5: O1-C2-C3-C4 30°; C2-C3-C4-C5 -171°; N12-C13-C14-O15 -117°; C13-C14-O15-H35 -170°; O1-C2-C19-C20 127°; C3 on C4 equatorial; C8 on C7 equatorial | 0.065

## O=C(C[C@H]1CC[C@H](C(F)F)C[C@H]2C[C@H]2C1)c1nnno1

1: O1-C2-C3-C4 -10°; C2-C3-C4-C5 163°; C6-C7-C8-F9 176°; O1-C2-C16-N17 175° | 0.000
2: O1-C2-C3-C4 8°; C2-C3-C4-C5 71°; C6-C7-C8-F9 176°; O1-C2-C16-N17 -179° | 0.012
3: O1-C2-C3-C4 -105°; C2-C3-C4-C5 64°; C6-C7-C8-F9 176°; O1-C2-C16-N17 -175° | 0.014
4: O1-C2-C3-C4 106°; C2-C3-C4-C5 170°; C6-C7-C8-F9 -66°; O1-C2-C16-N17 174° | 0.017

## O=C(C[C@H]1CC[C@H](C(F)F)C[C@@H]2C[C@H]2C1)c1nnno1

1: O1-C2-C3-C4 -102°; C2-C3-C4-C5 69°; C6-C7-C8-F9 63°; O1-C2-C16-N17 -178° | 0.000
2: O1-C2-C3-C4 -73°; C2-C3-C4-C5 177°; C6-C7-C8-F9 62°; O1-C2-C16-N17 -179° | 0.008
3: O1-C2-C3-C4 -15°; C2-C3-C4-C5 167°; C6-C7-C8-F9 -179°; O1-C2-C16-N17 178° | 0.013
4: O1-C2-C3-C4 -81°; C2-C3-C4-C5 -59°; C6-C7-C8-F9 61°; O1-C2-C16-N17 -167° | 0.029
5: O1-C2-C3-C4 -80°; C2-C3-C4-C5 -58°; C6-C7-C8-F9 -64°; O1-C2-C16-N17 -171° | 0.032

## O=C(C[C@H]1CC[C@H](C(F)F)C[C@@H]2C[C@@H]2C1)c1nnno1

1: O1-C2-C3-C4 8°; C2-C3-C4-C5 72°; C6-C7-C8-F9 173°; O1-C2-C16-N17 -180° | 0.000
2: O1-C2-C3-C4 -16°; C2-C3-C4-C5 166°; C6-C7-C8-F9 59°; O1-C2-C16-N17 171° | 0.003
3: O1-C2-C3-C4 -7°; C2-C3-C4-C5 164°; C6-C7-C8-F9 -68°; O1-C2-C16-N17 -179° | 0.004
4: O1-C2-C3-C4 -102°; C2-C3-C4-C5 67°; C6-C7-C8-F9 -67°; O1-C2-C16-N17 -171° | 0.008
5: O1-C2-C3-C4 -104°; C2-C3-C4-C5 65°; C6-C7-C8-F9 58°; O1-C2-C16-N17 -171° | 0.010

## O=C(C[C@H]1CC[C@H](CCCc2nnns2)NC1)[C@@H]1SC[C@H]2CC[C@@H]21

1: O1-C2-C3-C4 -16°; C2-C3-C4-C5 170°; C6-C7-C8-C9 59°; C7-C8-C9-C10 -90°; C8-C9-C10-C11 -57°; C3 on C4 equatorial; C8 on C7 equatorial | 0.000
2: O1-C2-C3-C4 -67°; C2-C3-C4-C5 71°; C6-C7-C8-C9 63°; C7-C8-C9-C10 178°; C8-C9-C10-C11 65°; C3 on C4 equatorial; C8 on C7 equatorial | 0.002
3: O1-C2-C3-C4 6°; C2-C3-C4-C5 72°; C6-C7-C8-C9 66°; C7-C8-C9-C10 180°; C8-C9-C10-C11 64°; C3 on C4 equatorial; C8 on C7 equatorial | 0.027
4: O1-C2-C3-C4 76°; C2-C3-C4-C5 -69°; C6-C7-C8-C9 -64°; C7-C8-C9-C10 -178°; C8-C9-C10-C11 -63°; C3 on C4 equatorial; C8 on C7 equatorial | 0.051